# Effects of one substituent, computed (gas phase, 298.15 K, from a machine-learned potential, ±0.7 kcal/mol)

## Deprotonation enthalpy

substituent: molecule, product, deprotonation enthalpy (kcal/mol)
- acetyl: CC(=O)COC(=O)C(O)C(C)(C)C, CC(=O)COC(=O)C([O-])C(C)(C)C, 356.0
- chloro: CC(C)(C)C(O)C(=O)OCCl, CC(C)(C)C([O-])C(=O)OCCl, 357.3
- benzyl: CC(C)(C)C(O)C(=O)OCCc1ccccc1, CC(C)(C)C([O-])C(=O)OCCc1ccccc1, 359.5
- formyl: CC(C)(C)C(O)C(=O)OCC=O, CC(C)(C)C([O-])C(=O)OCC=O, 360.2
- tert-butyl: CC(C)(C)COC(=O)C(O)C(C)(C)C, CC(C)(C)COC(=O)C([O-])C(C)(C)C, 363.6
- ethynyl: C#CCOC(=O)C(O)C(C)(C)C, C#CCOC(=O)C([O-])C(C)(C)C, 364.4
- amino: CC(C)(C)C(O)C(=O)OCN, CC(C)(C)C([O-])C(=O)OCN, 365.7
- ethyl: CCCOC(=O)C(O)C(C)(C)C, CCCOC(=O)C([O-])C(C)(C)C, 366.9

## Hydrolysis of the C(=O)-O bond with O

substituent: molecule, product, reaction enthalpy (kcal/mol)
- hydroxy: CC(=O)NCOC(=O)c1cccc(O)c1, CC(=O)NCO + O=C(O)c1cccc(O)c1, 2.9
- acetamido: CC(=O)NCOC(=O)c1cccc(NC(C)=O)c1, CC(=O)NCO + CC(=O)Nc1cccc(C(=O)O)c1, 2.9
- amino: CC(=O)NCOC(=O)c1cccc(N)c1, CC(=O)NCO + Nc1cccc(C(=O)O)c1, 2.9
- isopropyl: CC(=O)NCOC(=O)c1cccc(C(C)C)c1, CC(=O)NCO + CC(C)c1cccc(C(=O)O)c1, 3.0
- H: CC(=O)NCOC(=O)c1ccccc1, CC(=O)NCO + O=C(O)c1ccccc1, 3.0
- nitro: CC(=O)NCOC(=O)c1cccc([N+](=O)[O-])c1, CC(=O)NCO + O=C(O)c1cccc([N+](=O)[O-])c1, 3.0
- trifluoromethyl: CC(=O)NCOC(=O)c1cccc(C(F)(F)F)c1, CC(=O)NCO + O=C(O)c1cccc(C(F)(F)F)c1, 3.0
- bromo: CC(=O)NCOC(=O)c1cccc(Br)c1, CC(=O)NCO + O=C(O)c1cccc(Br)c1, 3.0